# Reaction thermochemistry (computed, gas phase, 298.15 K, ±0.03 eV)

reaction: type; reaction enthalpy (eV); Gibbs energy of reaction (eV)
- CCNCC(=O)OC + ClCl → COC(=O)CNCCCl + Cl: chlorination of a saturated carbon; -1.214; -1.183
- COC(=O)CC(O)C(N)O + C → CCC(=O)OC + NC(O)CO: exchange of groups with methane; 0.411; 0.284
- C=CCC(O)CO → C=CC=CCO + O: loss of water; 0.399; -0.109
- CC(=O)ON1CCN=N1 + ClCl → CC(=O)ON1N=NCC1Cl + Cl: chlorination of a saturated carbon; -1.286; -1.247
- C=CC(Cl)NC=CCO + Br → C=CC(Cl)NC(Br)CCO: addition of hydrogen bromide to the C=C bond; -0.707; -0.226
- NC(=O)c1ccncc1CO + C → Cc1ccncc1CO + NC=O: exchange of groups with methane; 0.365; 0.214
- CC(=O)Nc1cc(C2CC2)[nH]n1 + ClCl → CC(=O)Nc1cc(C2CC2Cl)[nH]n1 + Cl: chlorination of a saturated carbon; -1.213; -1.185
- O=C1CCC(Oc2ccccc2)N1 + ClCl → O=C1CCC(Cl)(Oc2ccccc2)N1 + Cl: chlorination of a saturated carbon; -1.317; -1.285